A relaxed molecule: calculated positions (Å); atoms in the order of the SMILES, hydrogens last

CN(C)/C=N/C(=O)CB(O)O

| atom | x (Å) | y (Å) | z (Å) |
| --- | --- | --- | --- |
| C1 | 0.889 | 0.140 | 3.314 |
| N2 | 0.837 | 0.128 | 1.867 |
| C3 | 1.988 | 0.606 | 1.122 |
| C4 | -0.251 | -0.267 | 1.213 |
| N5 | -0.318 | -0.273 | -0.082 |
| C6 | -1.577 | -0.675 | -0.593 |
| O7 | -2.583 | -0.767 | 0.083 |
| C8 | -1.548 | -0.951 | -2.068 |
| B9 | -0.852 | 0.168 | -2.952 |
| O10 | -1.301 | 0.344 | -4.227 |
| O11 | 0.189 | 0.907 | -2.494 |
| H12 | 1.712 | -0.480 | 3.668 |
| H13 | -0.043 | -0.253 | 3.710 |
| H14 | 1.029 | 1.154 | 3.685 |
| H15 | 2.811 | 0.758 | 1.814 |
| H16 | 1.760 | 1.546 | 0.620 |
| H17 | 2.272 | -0.124 | 0.368 |
| H18 | -1.090 | -0.595 | 1.824 |
| H19 | -0.933 | -1.848 | -2.207 |
| H20 | -2.553 | -1.184 | -2.410 |
| H21 | -0.789 | 1.014 | -4.684 |
| H22 | 0.353 | 0.652 | -1.568 |

Angles: C1–N2–C3 119°, C1–N2–C4 122°, C3–N2–C4 120°, N2–C4–N5 122°, C4–N5–C6 114°, N5–C6–O7 124°, N5–C6–C8 113°, O7–C6–C8 123°, C6–C8–B9 115°, C8–B9–O10 118°, C8–B9–O11 122°, O10–B9–O11 120°